Distorted molecules: calculated positions (Å), relaxed positions (Å), forces (eV/Å, ±0.009) and work on the way back, half of force times distance (eV); atoms in the order of the SMILES, hydrogens last

C[S@@](=O)[C@@H](C=O)/C=C\c1ccc(N)cc1

atom x y z x0 y0 z0 Fx Fy Fz work
C1 1.89 -3.04 1.79 1.81 -3.09 1.74 -3.94 -2.03 -1.45 0.24
S2 1.54 -1.38 1.93 1.53 -1.33 1.94 -0.99 1.53 -0.58 0.04
O3 2.66 -0.86 2.67 2.68 -0.79 2.69 1.38 1.07 1.56 0.07
C4 1.85 -0.80 0.21 1.75 -0.83 0.16 -5.21 -1.00 -1.68 0.32
C5 3.19 -1.08 -0.16 3.21 -1.07 -0.17 2.29 3.15 1.79 0.03
O6 3.59 -1.99 -0.79 3.59 -2.04 -0.78 0.75 -2.81 -1.85 0.06
C7 0.81 -1.60 -0.74 0.81 -1.55 -0.74 0.50 2.43 1.32 0.06
C8 -0.36 -1.14 -1.20 -0.38 -1.10 -1.17 -0.39 2.49 2.14 0.09
C9 -1.10 0.18 -0.79 -1.05 0.17 -0.84 0.78 -1.90 -3.65 0.12
C10 -1.75 0.83 -1.87 -1.80 0.81 -1.84 -0.35 0.09 2.36 0.04
C11 -2.42 2.03 -1.60 -2.44 2.01 -1.61 -0.49 0.31 -2.07 0.01
C12 -2.33 2.63 -0.35 -2.37 2.62 -0.36 -1.65 0.19 -2.72 0.05
N13 -3.09 3.76 -0.08 -3.06 3.80 -0.10 0.66 1.57 0.77 0.03
C14 -1.64 1.92 0.56 -1.66 1.97 0.66 -2.31 8.55 6.57 0.57
C15 -1.08 0.82 0.42 -1.01 0.77 0.42 4.93 -8.28 -0.62 0.38
H16 1.77 -3.44 2.78 1.79 -3.50 2.75 0.39 -0.23 0.31 0.01
H17 2.79 -3.21 1.30 2.78 -3.27 1.28 2.15 -0.49 -0.60 0.01
H18 1.05 -3.52 1.14 1.01 -3.52 1.15 1.41 0.69 1.12 -0.02
H19 1.56 0.28 0.17 1.56 0.24 0.20 0.54 -0.93 0.33 0.02
H20 3.93 -0.34 0.26 3.91 -0.33 0.23 -0.24 -0.28 -0.24 0.00
H21 1.11 -2.52 -1.13 1.17 -2.50 -1.12 0.92 -1.29 -0.36 0.01
H22 -0.87 -1.74 -1.90 -0.89 -1.71 -1.90 -0.60 -0.52 -0.70 0.00
H23 -1.87 0.33 -2.79 -1.86 0.35 -2.82 0.05 -0.31 -1.09 0.01
H24 -3.02 2.49 -2.45 -3.00 2.49 -2.41 0.76 -0.44 1.26 0.03
H25 -3.23 4.36 -0.90 -3.24 4.37 -0.91 0.06 -0.48 0.41 0.00
H26 -2.67 4.34 0.67 -2.70 4.34 0.67 -0.54 -0.69 -0.70 0.01
H27 -1.54 2.44 1.61 -1.63 2.41 1.65 -0.27 -0.96 -1.89 -0.01
H28 -0.48 0.29 1.17 -0.51 0.28 1.24 -0.61 0.59 0.26 0.02

Sum of the work: 2.19 eV. Energy above the relaxed shape: 2.13 eV

NCCCCB(O)O

atom x y z x0 y0 z0 Fx Fy Fz work
N1 1.42 -2.06 1.62 1.47 -2.06 1.61 1.63 -0.91 -0.46 0.04
C2 0.80 -2.40 0.38 0.81 -2.37 0.34 1.64 2.12 -2.81 0.10
C3 0.66 -1.10 -0.64 0.72 -1.14 -0.55 5.69 -1.48 7.12 0.52
C4 -0.12 -0.07 -0.01 -0.14 -0.03 0.05 -2.89 2.50 3.24 0.18
C5 -0.26 1.17 -0.87 -0.28 1.17 -0.88 -1.01 -0.69 -1.60 0.02
B6 -1.19 2.30 -0.38 -1.17 2.34 -0.33 -0.60 2.39 0.31 0.05
O7 -1.81 2.24 0.84 -1.84 2.19 0.85 2.04 -2.89 -1.38 0.03
O8 -1.38 3.53 -1.08 -1.34 3.53 -0.99 -0.22 -1.51 1.36 0.06
H9 1.63 -2.87 2.18 1.63 -2.90 2.14 -0.01 -0.02 -0.17 0.00
H10 0.82 -1.51 2.14 0.87 -1.47 2.17 -1.25 1.30 1.25 0.01
H11 -0.14 -2.81 0.46 -0.19 -2.79 0.46 -2.60 -1.06 0.38 0.05
H12 1.40 -3.11 -0.19 1.42 -3.13 -0.16 0.25 -0.13 0.25 0.01
H13 0.34 -1.45 -1.47 0.31 -1.43 -1.52 -2.37 -2.05 -5.70 0.16
H14 1.76 -0.80 -0.73 1.73 -0.76 -0.73 -1.46 -0.01 -0.20 0.02
H15 -1.17 -0.39 0.34 -1.13 -0.43 0.28 1.39 0.08 -0.99 0.06
H16 0.26 0.27 1.02 0.29 0.30 0.99 0.12 -0.59 -1.57 0.02
H17 0.71 1.58 -1.12 0.71 1.56 -1.13 0.49 0.17 -0.08 0.00
H18 -0.69 0.83 -1.88 -0.70 0.84 -1.84 0.51 0.43 1.02 0.02
H19 -2.33 2.94 1.08 -2.35 2.97 1.06 -1.68 2.54 0.55 0.05
H20 -0.88 3.64 -1.88 -0.85 3.58 -1.81 0.33 -0.17 -0.49 -0.01

Sum of the work: 1.39 eV. Energy above the relaxed shape: 1.40 eV